Proton affinities of c1c[nH]c(C2CC2)n1 (calculated, isolated molecules, 298.15 K, ±0.02 eV):

ion formed             atom  proton affinity (eV)
c1c[nH+]c(C2CC2)[nH]1  N     10.067